Computed conformers (isolated molecules, atoms numbered as in the SMILES, hydrogens last, ±0.4 kJ/mol)

**CS(=O)(=O)[C@@H]1C[C@@H](CN)CC[C@@H]1F**

conformer	shape	relative energy (kJ/mol)
1	C1-S2-C5-C6 56°; C6-C7-C8-N9 -61°; C7-C8-N9-H23 170°; S2 on C5 equatorial; C8 on C7 axial; F13 on C12 axial	0.0
2	C1-S2-C5-C6 58°; C6-C7-C8-N9 -57°; C7-C8-N9-H23 -53°; S2 on C5 equatorial; C8 on C7 axial; F13 on C12 axial	0.0
3	C1-S2-C5-C6 -163°; C6-C7-C8-N9 -59°; C7-C8-N9-H23 179°; S2 on C5 axial; C8 on C7 equatorial; F13 on C12 equatorial	1.1
4	C1-S2-C5-C6 -164°; C6-C7-C8-N9 -174°; C7-C8-N9-H23 69°; S2 on C5 axial; C8 on C7 equatorial; F13 on C12 equatorial	1.1
5	C1-S2-C5-C6 -164°; C6-C7-C8-N9 -176°; C7-C8-N9-H23 -62°; S2 on C5 axial; C8 on C7 equatorial; F13 on C12 equatorial	2.6

**CS(=O)(=O)[C@@H]1C[C@H](CN)CC[C@@H]1F**

conformer	shape	relative energy (kJ/mol)
1	C1-S2-C5-C6 59°; C6-C7-C8-N9 172°; C7-C8-N9-H23 171°; S2 on C5 equatorial; C8 on C7 equatorial; F13 on C12 axial	0.0
2	C1-S2-C5-C6 57°; C6-C7-C8-N9 -62°; C7-C8-N9-H23 -78°; S2 on C5 equatorial; C8 on C7 equatorial; F13 on C12 axial	0.6
3	C1-S2-C5-C6 -74°; C6-C7-C8-N9 64°; C7-C8-N9-H23 -168°; S2 on C5 equatorial; C8 on C7 equatorial; F13 on C12 axial	10.9
4	C1-S2-C5-C6 -76°; C6-C7-C8-N9 175°; C7-C8-N9-H23 76°; S2 on C5 equatorial; C8 on C7 equatorial; F13 on C12 axial	12.6
5	C1-S2-C5-C6 164°; C6-C7-C8-N9 173°; C7-C8-N9-H23 170°; S2 on C5 equatorial; C8 on C7 equatorial; F13 on C12 axial	14.1

**CS(=O)(=O)[C@@H]1C[C@H](CN)CC[C@H]1F**

conformer	shape	relative energy (kJ/mol)
1	C1-S2-C5-C6 -170°; C6-C7-C8-N9 174°; C7-C8-N9-H23 169°; S2 on C5 equatorial; C8 on C7 equatorial; F13 on C12 equatorial	0.0
2	C1-S2-C5-C6 -168°; C6-C7-C8-N9 62°; C7-C8-N9-H23 168°; S2 on C5 equatorial; C8 on C7 equatorial; F13 on C12 equatorial	0.3
3	C1-S2-C5-C6 -169°; C6-C7-C8-N9 175°; C7-C8-N9-H23 -59°; S2 on C5 equatorial; C8 on C7 equatorial; F13 on C12 equatorial	2.3
4	C1-S2-C5-C6 -169°; C6-C7-C8-N9 -64°; C7-C8-N9-H23 160°; S2 on C5 equatorial; C8 on C7 equatorial; F13 on C12 equatorial	3.1
5	C1-S2-C5-C6 -169°; C6-C7-C8-N9 -62°; C7-C8-N9-H23 -58°; S2 on C5 equatorial; C8 on C7 equatorial; F13 on C12 equatorial	3.8

**NC[C@@H]1C=C1Cc1ccccc1**

conformer	shape	relative energy (kJ/mol)
1	H13-N1-C2-C3 -68°; N1-C2-C3-C4 149°; C4-C5-C6-C7 -126°; C5-C6-C7-C8 68°	0.0
2	H13-N1-C2-C3 -178°; N1-C2-C3-C4 24°; C4-C5-C6-C7 -111°; C5-C6-C7-C8 -85°	3.0
3	H13-N1-C2-C3 174°; N1-C2-C3-C4 141°; C4-C5-C6-C7 125°; C5-C6-C7-C8 79°	4.9
4	H13-N1-C2-C3 -179°; N1-C2-C3-C4 -87°; C4-C5-C6-C7 -120°; C5-C6-C7-C8 89°	5.7
5	H13-N1-C2-C3 54°; N1-C2-C3-C4 -85°; C4-C5-C6-C7 -119°; C5-C6-C7-C8 86°	6.1

**CCN(COc1cccnc1)[C@@]1(SC)NC[C@H](Br)C[C@@H]1P(C)C**

conformer	shape	relative energy (kJ/mol)
1	C1-C2-N3-C4 -82°; C2-N3-C4-O5 84°; N3-C4-O5-C6 174°; C4-O5-C6-C7 8°; C2-N3-C12-S13 163°; N3 on C12 equatorial; S13 on C12 axial; Br18 on C17 equatorial; P21 on C20 equatorial	0.0
2	C1-C2-N3-C4 -68°; C2-N3-C4-O5 -69°; N3-C4-O5-C6 -179°; C4-O5-C6-C7 179°; C2-N3-C12-S13 -61°; N3 on C12 equatorial; S13 on C12 axial; Br18 on C17 equatorial; P21 on C20 equatorial	13.4
3	C1-C2-N3-C4 42°; C2-N3-C4-O5 62°; N3-C4-O5-C6 -178°; C4-O5-C6-C7 124°; C2-N3-C12-S13 163°	37.0

**CCN(COc1cccnc1)[C@@]1(SC)NC[C@H](Br)C[C@H]1P(C)C**

conformer	shape	relative energy (kJ/mol)
1	C1-C2-N3-C4 65°; C2-N3-C4-O5 108°; N3-C4-O5-C6 176°; C4-O5-C6-C7 -173°; C2-N3-C12-S13 57°; N3 on C12 equatorial; S13 on C12 axial; Br18 on C17 equatorial; P21 on C20 axial	0.0
2	C1-C2-N3-C4 -86°; C2-N3-C4-O5 70°; N3-C4-O5-C6 168°; C4-O5-C6-C7 -170°; C2-N3-C12-S13 -119°; N3 on C12 equatorial; S13 on C12 axial; Br18 on C17 equatorial; P21 on C20 axial	1.7
3	C1-C2-N3-C4 -103°; C2-N3-C4-O5 -74°; N3-C4-O5-C6 172°; C4-O5-C6-C7 12°; C2-N3-C12-S13 -144°; N3 on C12 equatorial; S13 on C12 axial; Br18 on C17 equatorial; P21 on C20 axial	17.1
4	C1-C2-N3-C4 41°; C2-N3-C4-O5 60°; N3-C4-O5-C6 -174°; C4-O5-C6-C7 -7°; C2-N3-C12-S13 63°; N3 on C12 equatorial; S13 on C12 axial; Br18 on C17 equatorial; P21 on C20 axial	17.2
5	C1-C2-N3-C4 54°; C2-N3-C4-O5 49°; N3-C4-O5-C6 -179°; C4-O5-C6-C7 -5°; C2-N3-C12-S13 -92°; N3 on C12 equatorial; S13 on C12 axial; Br18 on C17 equatorial; P21 on C20 axial	18.6